A distorted molecule: calculated positions (Å) and forces (eV/Å, ±0.009); atoms in the order of the SMILES, hydrogens last

COC[C@H](Cl)CCc1ccc(C#N)cc1

Energy above the relaxed shape: 1.02 eV

atom x y z Fx Fy Fz
C1 3.11 0.09 -0.72 0.00 0.04 0.03
O2 2.53 -0.46 -1.89 0.00 -0.04 -0.01
C3 1.90 -1.70 -1.67 -0.12 0.16 -0.15
C4 0.54 -1.53 -1.01 0.80 0.04 1.91
Cl5 -0.12 -3.17 -0.71 -0.10 0.24 -0.16
C6 -0.38 -0.61 -1.67 -1.42 -4.11 -6.73
C7 -1.76 -0.43 -1.19 -0.64 0.87 1.52
C8 -1.59 0.31 0.11 -0.72 0.18 0.54
C9 -1.74 -0.36 1.33 0.05 0.06 0.02
C10 -1.53 0.30 2.54 0.03 -0.02 0.02
C11 -1.16 1.64 2.53 0.00 0.00 0.03
C12 -0.94 2.33 3.77 0.00 0.00 0.00
N13 -0.75 2.88 4.77 -0.01 0.00 -0.01
C14 -1.00 2.32 1.32 0.01 -0.04 -0.05
C15 -1.22 1.65 0.13 0.01 0.05 0.03
H16 3.66 0.98 -1.03 0.00 -0.01 0.00
H17 3.81 -0.62 -0.27 0.00 0.00 0.00
H18 2.36 0.37 0.02 0.01 -0.01 -0.02
H19 1.77 -2.16 -2.65 -0.03 0.01 -0.01
H20 2.53 -2.35 -1.05 -0.07 0.02 0.01
H21 0.65 -1.08 -0.02 0.50 -0.44 0.49
H22 0.09 0.22 -2.10 0.77 1.53 0.18
H23 -0.58 -1.25 -2.80 0.54 1.58 2.54
H24 -2.36 0.17 -1.87 0.23 -0.04 -0.09
H25 -2.29 -1.36 -1.01 0.21 -0.07 -0.09
H26 -2.02 -1.40 1.34 -0.02 -0.02 0.00
H27 -1.65 -0.22 3.48 0.00 0.01 -0.01
H28 -0.72 3.37 1.33 0.00 0.01 0.00
H29 -1.09 2.18 -0.81 -0.01 0.00 0.00